## Electron affinities of radicals, calculated (gas phase, 298.15 K, machine-learned potential, ±0.6 kcal/mol)

| radical | anion | electron affinity (kcal/mol) |
| --- | --- | --- |
| COC(=O)[CH]Oc1cccc(C(=O)O)c1 | COC(=O)[CH-]Oc1cccc(C(=O)O)c1 | 45.1 |
| COC(=O)COc1cccc(C([O])=O)c1 | COC(=O)COc1cccc(C(=O)[O-])c1 | 85.4 |
| CN(C)c1cccc2ccc(C[NH])cc12 | CN(C)c1cccc2ccc(C[NH-])cc12 | 26.4 |
| O=C(Cl)[CH]c1ccncc1 | O=C(Cl)[CH-]c1ccncc1 | 71.5 |
| O=Cc1ccc([S])cn1 | O=Cc1ccc([S-])cn1 | 72.1 |